Computed enthalpies of isomers (isolated molecules, 298.15 K)

C9H14O3S (±0.2 kcal/mol)

isomer: relative enthalpy (kcal/mol)
C=C[C@H](O/C=C\C1CC1)S(C)(=O)=O: 0.0
C=C[C@H](O/C=C/C1CC1)S(C)(=O)=O: 1.5

C16H27NO2S2 (±0.3 kcal/mol)

C[C@H]([C@H]1COCS1)[C@]12SCO[C@@H]1CC[C@@H]1CCNCC[C@H]12: 0.3
C[C@H]([C@H]1COCS1)[C@@]12SCO[C@H]1CC[C@@H]1CCNCC[C@@H]12: 0.0
C[C@H]([C@H]1COCS1)[C@@]12SCO[C@H]1CC[C@H]1CCNCC[C@H]12: 4.8
C[C@H]([C@H]1COCS1)[C@]12SCO[C@@H]1CC[C@@H]1CCNCC[C@@H]12: 4.2

C9H9N3O3 (±0.7 kcal/mol)

COc1cc(C(=O)O[C@H](C)C#N)ncn1: 0.0
ONc1cccc(OCc2cnco2)n1: 38.4
CC(=O)c1nc(C2CC2)cc([N+](=O)[O-])n1: 73.7
O=[N+]([O-])c1cccc2cn(CCO)nc12: 67.3
N[C@H]1C(=O)N[C@@H]1c1ccc([N+](=O)[O-])cc1: 56.5
N#C[C@](O)(C[N+](=O)[O-])c1ccc(N)cc1: 56.7
COC(=O)[C@H]1c2nonc2C[C@@]1(C)C#N: 49.7
N#Cc1ccc([C@](N)(O)C[N+](=O)[O-])cc1: 49.1

C12H11NO3 (±0.3 kcal/mol)

N#Cc1ccc(/C=C\C(=O)OCCO)cc1: 3.8
N#Cc1ccc(/C=C/C(=O)OCCO)cc1: 0.0

C9H8F3NO (±0.2 kcal/mol)

FC(F)(F)O/C=C/Cc1ccncc1: 0.5
FC(F)(F)O/C=C\Cc1ccncc1: 0.0

C10H9F3O2 (±0.2 kcal/mol)

COc1cccc(/C=C\OC(F)(F)F)c1: 0.0
COc1cccc(/C=C/OC(F)(F)F)c1: 0.6